Bird cut from gold, Au40, computed

Root-mean-square spreads of the atoms along three axes (Å): as cut 4.7 × 3.2 × 1.6, relaxed 3.4 × 2.5 × 1.8

Energy released: 17.7 eV, error not measured

As cut (Å):
Au (-8.10, -0.03, 0.02); Au (-6.07, 0.03, -2.01); Au (-6.03, 0.02, 2.04); Au (-6.07, 2.03, 0.01); Au (-4.06, 0.02, 0.01); Au (-4.05, 2.04, -2.01); Au (-4.07, 2.03, 2.00); Au (-2.00, -10.10, -0.01); Au (-2.04, -8.08, 2.03); Au (-2.01, -6.07, -0.02); Au (-2.05, -4.04, 2.00); Au (-2.00, -2.07, 0.01); Au (-2.05, 0.01, -2.01); Au (-2.04, -0.03, 2.04); Au (-2.03, 2.05, 0.01); Au (-1.99, 4.04, 2.02); Au (-2.01, 6.11, 0.01); Au (-2.03, 8.10, 2.02); Au (-2.02, 10.13, 4.02); Au (-2.01, 12.12, 2.03); Au (0.04, -8.10, 0.01); Au (-0.00, -6.07, 2.03); Au (0.01, -3.99, -0.01); Au (0.01, -2.00, 2.01); Au (-0.01, 0.04, -0.02); Au (-0.01, 2.03, -2.03); Au (-0.00, 1.99, 1.99); Au (-0.03, 4.07, 0.00); Au (0.02, 6.05, 2.04); Au (0.02, 10.11, 2.06); Au (2.04, -2.00, 0.01); Au (2.02, -0.02, -2.03); Au (1.99, 0.00, 1.99); Au (2.06, 2.01, 0.01); Au (4.02, -0.02, 0.02); Au (4.05, 0.02, 4.09); Au (3.99, 2.01, -2.03); Au (4.04, 1.98, 2.02); Au (6.06, -0.01, 2.02); Au (6.08, 2.00, -0.02)

Relaxed (Å):
Au -5.46 -0.49 0.34
Au -4.07 0.52 -1.77
Au -3.92 -0.37 2.55
Au -3.87 1.68 0.69
Au -2.85 -1.26 0.07
Au -2.51 2.74 -1.56
Au -2.81 2.02 3.23
Au -3.37 -6.20 -0.45
Au -3.40 -5.06 1.97
Au -2.11 -3.81 -0.10
Au -2.48 -2.64 2.60
Au -0.31 -2.06 -0.94
Au -1.42 0.24 -1.81
Au -1.29 -0.23 3.15
Au -1.23 2.57 0.91
Au -1.68 4.44 3.10
Au -3.34 4.30 0.57
Au -3.58 6.25 2.42
Au -3.40 6.91 -0.17
Au -1.04 7.16 -1.39
Au -0.75 -6.18 0.07
Au -0.77 -4.78 2.41
Au 0.93 -4.14 0.31
Au 0.25 -2.26 2.16
Au 0.02 0.18 0.69
Au 0.07 2.42 -2.48
Au -0.04 2.26 3.40
Au -0.52 4.58 -0.95
Au 0.81 4.51 1.83
Au -1.11 6.22 1.15
Au 2.22 -1.72 0.30
Au 1.28 -0.03 -1.82
Au 1.45 -0.04 3.06
Au 1.35 2.66 -0.10
Au 3.84 -0.03 -1.03
Au 3.66 0.89 4.18
Au 2.81 2.15 -2.38
Au 2.50 2.49 2.37
Au 3.83 0.09 1.64
Au 4.02 2.44 0.12

* * *

Skateboard cut from calcium oxide, Ca30O30

Root-mean-square spreads of the atoms along three axes (Å): as cut 4.9 × 3.6 × 1.7, relaxed 3.4 × 3.1 × 2.1

Energy released: 51.3 eV, ±2%